# Computed electron affinities of radicals (gas phase, 298.15 K, ±0.5 kcal/mol)

{"radical": "COC(=O)[CH]N", "anion": "COC(=O)[CH-]N", "electron_affinity_kcal_per_mol": 21.8}
{"radical": "COC(=O)C[NH]", "anion": "COC(=O)C[NH-]", "electron_affinity_kcal_per_mol": 25.3}
{"radical": "[O]C(CBr)C[N+](=O)[O-]", "anion": "O=[N+]([O-])CC([O-])CBr", "electron_affinity_kcal_per_mol": 74.3}
{"radical": "[CH2]C(=O)N=CN", "anion": "[CH2-]C(=O)N=CN", "electron_affinity_kcal_per_mol": 40.9}
{"radical": "[O]B(O)n1cnnn1", "anion": "[O-]B(O)n1cnnn1", "electron_affinity_kcal_per_mol": 102.4}
{"radical": "CON1CCC([NH])C1", "anion": "CON1CCC([NH-])C1", "electron_affinity_kcal_per_mol": 22.5}
{"radical": "[O]CCc1cc(O)on1", "anion": "[O-]CCc1cc(O)on1", "electron_affinity_kcal_per_mol": 52.7}
{"radical": "[O]c1cc(CCO)no1", "anion": "[O-]c1cc(CCO)no1", "electron_affinity_kcal_per_mol": 68.1}
{"radical": "CCCC([O])C[N+](=O)[O-]", "anion": "CCCC([O-])C[N+](=O)[O-]", "electron_affinity_kcal_per_mol": 64.0}
{"radical": "COC[N]S(C)(=O)=O", "anion": "COC[N-]S(C)(=O)=O", "electron_affinity_kcal_per_mol": 72.8}
{"radical": "[CH2]S(=O)(=O)NCOC", "anion": "[CH2-]S(=O)(=O)NCOC", "electron_affinity_kcal_per_mol": 51.8}
{"radical": "[CH2]C(=O)CC(O)COO", "anion": "[CH2-]C(=O)CC(O)COO", "electron_affinity_kcal_per_mol": 63.0}
{"radical": "CC(=O)[CH]C(O)COO", "anion": "CC(=O)[CH-]C(O)COO", "electron_affinity_kcal_per_mol": 62.7}
{"radical": "CC(=O)CC([O])COO", "anion": "CC(=O)CC([O-])COO", "electron_affinity_kcal_per_mol": 72.4}
{"radical": "CC(=O)CC(O)CO[O]", "anion": "CC(=O)CC(O)CO[O-]", "electron_affinity_kcal_per_mol": 52.6}